# Computed isomers of C10H20O2S (gas phase, 298.15 K, from a machine-learned potential, ±0.01 eV)

isomer: relative enthalpy (eV)
CC(C)[C@H]1CC[C@@H](S(C)(=O)=O)CC1: 0.055
CC(C)[C@H]1CC[C@H](S(C)(=O)=O)CC1: 0.000